Vibrations, computed (isolated molecules, harmonic)

c1csc(C2=NOCC2)c1, C7H7NOS

Frequencies (harmonic, cm-1): 58, 103, 130, 162, 321, 330, 410, 469, 537, 590, 650, 708, 718, 762, 841, 858, 870, 885, 916, 922, 970, 984, 1029, 1072, 1086, 1103, 1204, 1240, 1260, 1292, 1366, 1380, 1394, 1484, 1489, 1522, 1564, 1635, 3048, 3056, 3119, 3141, 3212, 3228, 3252
Zero-point energy: 80.6 kcal/mol
Entropy at 298.15 K (vibrations below 60 cm^-1 counted as 60): 385.9 J/(mol K)
Rotational constants (GHz): 3.269, 0.731, 0.604

C#CN1CCCO1, C5H7NO

Frequencies (harmonic, cm-1): 80, 139, 193, 337, 478, 522, 578, 671, 707, 712, 775, 835, 904, 932, 947, 1022, 1031, 1096, 1171, 1241, 1265, 1279, 1316, 1345, 1380, 1497, 1508, 1525, 2174, 3054, 3087, 3096, 3129, 3144, 3160, 3473
Zero-point energy: 71.2 kcal/mol
Entropy at 298.15 K (vibrations below 60 cm^-1 counted as 60): 337.8 J/(mol K)
Rotational constants (GHz): 4.872, 2.369, 2.177